Conformers of C1CC[C@@]2(O[C@@H]3N[C@H]4CCC[C@@H]5CCO[C@@]54O3)CCCO[C@H]2C1, computed (gas phase, atoms numbered as in the SMILES, hydrogens last, from a machine-learned potential, ±0.4 kJ/mol)

{"conformer": "1", "shape": "C3-C4-O5-C6 69°; C4-O5-C6-N7 -157°", "delta_e_kj_per_mol": 0.0}
{"conformer": "2", "shape": "C3-C4-O5-C6 151°; C4-O5-C6-N7 -177°", "delta_e_kj_per_mol": 3.2}
{"conformer": "3", "shape": "C3-C4-O5-C6 66°; C4-O5-C6-N7 -163°", "delta_e_kj_per_mol": 12.6}
{"conformer": "4", "shape": "C3-C4-O5-C6 78°; C4-O5-C6-N7 -76°", "delta_e_kj_per_mol": 15.4}